## Conformers (computed, isolated molecules, atoms numbered as in the SMILES, hydrogens last, ±0.4 kJ/mol)

### O=C(NC1CCCC1)c1cnnc2ccncc12

conformer,shape,ΔE (kJ/mol)
1,O1-C2-N3-C4 0°; C2-N3-C4-C5 -172°; O1-C2-C9-C10 -137°,0.00
2,O1-C2-N3-C4 0°; C2-N3-C4-C5 81°; O1-C2-C9-C10 -138°,0.97
3,O1-C2-N3-C4 1°; C2-N3-C4-C5 -55°; O1-C2-C9-C10 -136°,2.71
4,O1-C2-N3-C4 -2°; C2-N3-C4-C5 168°; O1-C2-C9-C10 -139°,2.74

### O=C(NC1CCCC1)c1cnnc2cnnnc12

conformer,shape,ΔE (kJ/mol)
1,O1-C2-N3-C4 0°; C2-N3-C4-C5 -76°; O1-C2-C9-C10 -1°; hydrogen bond N3-H···N17 1.98 Å,0.00
2,O1-C2-N3-C4 1°; C2-N3-C4-C5 -160°; O1-C2-C9-C10 2°; hydrogen bond N3-H···N17 1.99 Å,0.96
3,O1-C2-N3-C4 0°; C2-N3-C4-C5 -65°; O1-C2-C9-C10 1°; hydrogen bond N3-H···N17 1.98 Å,3.42

### O=C(NC1CCCC1)c1cnno1

conformer,shape,ΔE (kJ/mol)
1,O1-C2-N3-C4 1°; C2-N3-C4-C5 170°; O1-C2-C9-C10 0°,0.00
2,O1-C2-N3-C4 1°; C2-N3-C4-C5 -159°; O1-C2-C9-C10 1°,0.32
3,O1-C2-N3-C4 -1°; C2-N3-C4-C5 165°; O1-C2-C9-C10 -4°,0.67
4,O1-C2-N3-C4 1°; C2-N3-C4-C5 -56°; O1-C2-C9-C10 -1°,2.19
5,O1-C2-N3-C4 3°; C2-N3-C4-C5 -77°; O1-C2-C9-C10 153°,17.48

### O=C(NC1CCCC1)c1cscc1OCc1nc2ccccc2[nH]1

conformer,shape,ΔE (kJ/mol)
1,O1-C2-N3-C4 -1°; C2-N3-C4-C5 -173°; O1-C2-C9-C10 2°; C12-C13-O14-C15 1°; C13-O14-C15-C16 -70°,0.00
2,O1-C2-N3-C4 -3°; C2-N3-C4-C5 -81°; O1-C2-C9-C10 2°; C12-C13-O14-C15 2°; C13-O14-C15-C16 -70°,0.86
3,O1-C2-N3-C4 4°; C2-N3-C4-C5 -162°; O1-C2-C9-C10 -2°; C12-C13-O14-C15 0°; C13-O14-C15-C16 70°,0.90
4,O1-C2-N3-C4 0°; C2-N3-C4-C5 84°; O1-C2-C9-C10 4°; C12-C13-O14-C15 2°; C13-O14-C15-C16 -70°,1.21
5,O1-C2-N3-C4 2°; C2-N3-C4-C5 -168°; O1-C2-C9-C10 -1°; C12-C13-O14-C15 -1°; C13-O14-C15-C16 71°,1.35

### O=C(N[C@H]1CCC[C@H]1/C=N\O)c1ncnc2cccnc12

conformer,shape,ΔE (kJ/mol)
1,O1-C2-N3-C4 4°; C2-N3-C4-C5 -64°; C7-C8-C9-N10 -170°; C9-N10-O11-H32 178°; O1-C2-C12-N13 13°; hydrogen bond N3-H···N20 1.91 Å,0.00
2,O1-C2-N3-C4 2°; C2-N3-C4-C5 78°; C7-C8-C9-N10 -148°; C9-N10-O11-H32 178°; O1-C2-C12-N13 12°; hydrogen bond N3-H···N20 1.90 Å,6.59
3,O1-C2-N3-C4 2°; C2-N3-C4-C5 79°; C7-C8-C9-N10 -149°; C9-N10-O11-H32 178°; O1-C2-C12-N13 11°; hydrogen bond N3-H···N20 1.89 Å,6.61
4,O1-C2-N3-C4 5°; C2-N3-C4-C5 -51°; C7-C8-C9-N10 -159°; C9-N10-O11-H32 178°; O1-C2-C12-N13 6°; hydrogen bond N3-H···N20 1.89 Å,9.38
5,O1-C2-N3-C4 -1°; C2-N3-C4-C5 69°; C7-C8-C9-N10 -158°; C9-N10-O11-H32 178°; O1-C2-C12-N13 -132°; hydrogen bond N3-H···O11 2.14 Å,11.37

### O=C(N[C@H]1CCC[C@@H]1/C=N\O)c1ncnc2cccnc12

conformer,shape,ΔE (kJ/mol)
1,O1-C2-N3-C4 -2°; C2-N3-C4-C5 149°; C7-C8-C9-N10 84°; C9-N10-O11-H32 178°; O1-C2-C12-N13 -6°; hydrogen bond N3-H···N20 1.90 Å,0.00
2,O1-C2-N3-C4 -1°; C2-N3-C4-C5 148°; C7-C8-C9-N10 80°; C9-N10-O11-H32 178°; O1-C2-C12-N13 -2°; hydrogen bond N3-H···N20 1.90 Å,0.04
3,O1-C2-N3-C4 9°; C2-N3-C4-C5 -61°; C7-C8-C9-N10 148°; C9-N10-O11-H32 -175°; O1-C2-C12-N13 14°; hydrogen bond N3-H···N20 1.91 Å,1.74
4,O1-C2-N3-C4 2°; C2-N3-C4-C5 -179°; C7-C8-C9-N10 -64°; C9-N10-O11-H32 -179°; O1-C2-C12-N13 3°; hydrogen bond N3-H···N20 1.91 Å,3.78
5,O1-C2-N3-C4 0°; C2-N3-C4-C5 172°; C7-C8-C9-N10 69°; C9-N10-O11-H32 177°; O1-C2-C12-N13 0°; hydrogen bond N3-H···N20 1.90 Å,5.98